Enthalpies of isomers (computed, gas phase, 298.15 K, ±0.3 kcal/mol)

C9H16O

isomer: relative enthalpy (kcal/mol)
- C1CC[C@H]2CCO[C@@H]2CC1: 0.0
- C1CC[C@H]2CCO[C@H]2CC1: 0.0

C17H25N7

- CC(C)[C@]1(NC[C@H]2Cc3nn[nH]c3CN2)NCCc2cnccc21: 0.0
- CC(C)[C@]1(NC[C@@H]2Cc3nn[nH]c3CN2)NCCc2cnccc21: 0.7